**Reaction enthalpies from bond strengths (calculated, isolated molecules, 298.15 K, bond dissociation enthalpies in kcal/mol, from a machine-learned potential, ±0.5 kcal/mol)**

O=C(Cc1ncno1)NC1CCC2CSCCC21 + hydrogen chloride (Cl) -> ClCc1ncno1 + O=CNC1CCC2CSCCC21; broken C-C in O=C(Cc1ncno1)NC1CCC2CSCCC21 78.8, Cl-H in hydrogen chloride (Cl) 103.0; formed C-Cl in ClCc1ncno1 70.5, C-H in O=CNC1CCC2CSCCC21 94.0; ΔH 181.8 - 164.5 = 17.3 kcal/mol

CSc1nc(CO)c[nH]1 + hydrogen sulfide (S) -> OCc1c[nH]c(S)n1 + methanethiol (CS); broken C-S in CSc1nc(CO)c[nH]1 91.8, S-H in hydrogen sulfide (S) 90.9; formed C-S in OCc1c[nH]c(S)n1 91.6, S-H in methanethiol (CS) 86.1; ΔH 182.7 - 177.7 = 5.0 kcal/mol

CC(C)(C)N1CC(CN)CC1=O + ammonia (N) -> NCN + CC(C)(C)N1CCCC1=O; broken C-C in CC(C)(C)N1CC(CN)CC1=O 81.5, N-H in ammonia (N) 107.2; formed C-N in NCN 81.9, C-H in CC(C)(C)N1CCCC1=O 98.2; ΔH 188.7 - 180.1 = 8.6 kcal/mol

CC(N)CC(F)(F)F + hydrogen peroxide (OO) -> CC(O)CC(F)(F)F + hydroxylamine (NO); broken C-N in CC(N)CC(F)(F)F 86.1, O-O in hydrogen peroxide (OO) 50.1; formed C-O in CC(O)CC(F)(F)F 95.4, N-O in hydroxylamine (NO) 63.6; ΔH 136.2 - 159.0 = -22.8 kcal/mol